## Computed bond strengths (isolated molecules, 298.15 K, ±0.02 eV)

### COC(=O)c1cc(Cl)[nH]n1

bond: radicals formed | bond dissociation enthalpy (eV)
C-H: COC(=O)c1[c]c(Cl)[nH]n1 + hydrogen atom, [H] | 5.342
C-C: CO[C]=O + Clc1c[c]n[nH]1 | 4.780
N-H: COC(=O)C1=N[N]C(Cl)=C1 + hydrogen atom, [H] | 4.558
C-Cl: COC(=O)c1c[c][nH]n1 + chlorine atom, [Cl] | 4.358
C-O: methoxy radical, C[O] + O=[C]c1cc(Cl)[nH]n1 | 4.340
C-H: [CH2]OC(=O)c1cc(Cl)[nH]n1 + hydrogen atom, [H] | 4.305
C-O: methyl radical, [CH3] + [O]C(=O)c1cc(Cl)[nH]n1 | 3.840

### CSC(C)(C)CC(C)(C)C

C-H: [CH2]C(C)(C)CC(C)(C)SC + hydrogen atom, [H] | 4.393
C-H: [CH2]C(C)(CC(C)(C)C)SC + hydrogen atom, [H] | 4.362
C-H: CSC(C)(C)[CH]C(C)(C)C + hydrogen atom, [H] | 4.153
C-H: [CH2]SC(C)(C)CC(C)(C)C + hydrogen atom, [H] | 4.042
C-C: CSC(C)(C)C[C](C)C + methyl radical, [CH3] | 3.554
C-C: [CH2]C(C)(C)SC + tert-butyl radical, C[C](C)C | 3.443
C-C: CS[C](C)CC(C)(C)C + methyl radical, [CH3] | 3.339
C-C: CS[C](C)C + [CH2]C(C)(C)C | 3.320
C-S: methyl radical, [CH3] + CC(C)(C)CC(C)(C)[S] | 3.128
C-S: C[S] + C[C](C)CC(C)(C)C | 2.825

### CSN1CCN(C#N)CC1

C-N: CSN1CC[N]CC1 + [C]#N | 4.800
C-H: CSN1C[CH]N(C#N)CC1 + hydrogen atom, [H] | 4.205
C-H: [CH2]SN1CCN(C#N)CC1 + hydrogen atom, [H] | 4.097
C-H: CSN1[CH]CN(C#N)CC1 + hydrogen atom, [H] | 4.067
N-S: C[S] + N#CN1CC[N]CC1 | 2.698
C-S: methyl radical, [CH3] + N#CN1CCN([S])CC1 | 2.564